Calculated dissociation curves (isolated molecules, molecules kept rigid in the shapes that they have in contact, zero with the same shapes far apart, from a machine-learned potential, ±0.4 kJ/mol)

[C-]#[N+]CBr and methanol (CO), Br···O:

distance (Å)  interaction energy (kJ/mol)
3.14          -13.3
3.34          -20.5
3.54          -22.2
3.74          -21.2
3.94          -18.9
4.24          -15.1
4.54          -11.6
5.04          -7.4
5.54          -4.8
6.54          -2.3
7.54          -1.2
9.54          -0.5

hydrogen fluoride (F) and sulfur dioxide (O=S=O), H···O:

distance (Å)  interaction energy (kJ/mol)
1.49          -1.6
1.69          -15.8
1.89          -18.7
2.09          -17.3
2.29          -14.8
2.59          -11.0
2.89          -8.1
3.39          -5.0
3.89          -3.2
4.89          -1.6
5.89          -0.9
7.89          -0.4

dimethyl carbonate (COC(=O)OC) and pyrrole (c1cc[nH]c1), O···H:

distance (Å)  interaction energy (kJ/mol)
1.58          -10.6
1.78          -25.7
1.98          -29.0
2.18          -27.2
2.38          -23.8
2.68          -18.3
2.98          -13.7
3.48          -8.5
3.98          -5.3
4.98          -2.4
5.98          -1.2
7.98          -0.4

CSCC(C)=O and dimethyl sulfide (CSC), C···S:

distance (Å)  interaction energy (kJ/mol)
2.92          -10.3
3.12          -17.5
3.32          -19.2
3.52          -18.2
3.72          -16.1
4.02          -12.6
4.32          -9.6
4.82          -6.0
5.32          -3.8
6.32          -1.6
7.32          -0.8
9.32          -0.3

C#CC[C@@H]1C=N1 and methanethiol (CS), C···S:

distance (Å)  interaction energy (kJ/mol)
3.27          -6.5
3.47          -13.1
3.67          -14.5
3.87          -13.7
4.07          -12.1
4.37          -9.3
4.67          -7.0
5.17          -4.4
5.67          -2.8
6.67          -1.2
7.67          -0.7
9.67          -0.3

Nc1ccno1 and acetic acid (CC(=O)O), N···H:

distance (Å)  interaction energy (kJ/mol)
1.56          -15.6
1.76          -33.2
1.96          -37.2
2.16          -35.0
2.36          -30.6
2.66          -23.4
2.96          -17.2
3.46          -10.2
3.96          -6.1
4.96          -2.4
5.96          -1.0
7.96          -0.3